# Electron affinities of radicals (computed, isolated molecules, 298.15 K, ±0.5 kcal/mol)

radical: anion; electron affinity (kcal/mol)
CCNS(=O)(=O)[CH]CN: CCNS(=O)(=O)[CH-]CN; 49.2
Cc1ccc([S])s1: Cc1ccc([S-])s1; 50.3
C=CC([O])C(C)(C)C: C=CC([O-])C(C)(C)C; 50.8
NC(=O)C=N[O]: NC(=O)C=N[O-]; 55.7
N=C([CH]C(N)=O)CCl: N=C([CH-]C(N)=O)CCl; 56.1
CSC(O)[CH]C(C)=O: CSC(O)[CH-]C(C)=O; 57.1
[CH2]C(=O)CC(O)SC: [CH2-]C(=O)CC(O)SC; 58.6
CSC([O])CC(C)=O: CSC([O-])CC(C)=O; 68.1
CC[N]S(=O)(=O)CCN: CC[N-]S(=O)(=O)CCN; 70.1
[NH]C(=O)C=NO: [NH-]C(=O)C=NO; 71.6
[NH]C(=O)CC(=N)CCl: N=C(CCl)CC([NH-])=O; 77.2
CCC(Br)B([O])O: CCC(Br)B([O-])O; 77.7